Distorted molecules, calculated positions (Å) and forces (eV/Å, ±0.009). Atoms in the order of the SMILES, hydrogens last

# COc1ccc(C[C@@H](C)CO)cc1

Energy above the relaxed shape: 0.59 eV

Positions:
C1 -0.12 -4.00 -2.68
O2 -0.27 -3.82 -1.29
C3 0.05 -2.59 -0.79
C4 0.49 -1.52 -1.55
C5 0.79 -0.31 -0.93
C6 0.67 -0.15 0.45
C7 0.94 1.17 1.11
C8 -0.40 1.88 1.53
C9 0.02 3.24 2.20
C10 -1.17 2.24 0.22
O11 -0.38 3.01 -0.69
C12 0.23 -1.24 1.19
C13 -0.08 -2.45 0.59
H14 0.91 -3.85 -2.99
H15 -0.77 -3.31 -3.24
H16 -0.42 -5.02 -2.89
H17 0.60 -1.60 -2.62
H18 1.11 0.53 -1.53
H19 1.51 1.01 2.03
H20 1.56 1.79 0.46
H21 -0.95 1.33 2.11
H22 0.62 3.90 1.56
H23 0.59 3.03 3.10
H24 -0.88 3.79 2.49
H25 -2.06 2.80 0.52
H26 -1.48 1.30 -0.24
H27 -0.92 3.19 -1.46
H28 0.13 -1.15 2.27
H29 -0.41 -3.30 1.17

Forces:
C1 0.01 0.03 0.01
O2 0.00 -0.03 -0.01
C3 0.01 0.00 0.00
C4 -0.01 -0.02 -0.01
C5 0.00 0.02 0.05
C6 0.14 -0.05 -0.03
C7 -0.88 -0.47 0.70
C8 5.48 5.64 -5.72
C9 -0.73 -0.97 0.44
C10 -0.49 -0.63 0.75
O11 0.25 -0.16 0.51
C12 0.00 -0.04 -0.04
C13 0.01 0.04 -0.01
H14 -0.01 0.00 0.00
H15 0.00 0.00 0.00
H16 -0.01 -0.02 0.00
H17 0.00 0.00 -0.01
H18 0.01 0.00 -0.01
H19 0.11 -0.06 -0.04
H20 -0.36 0.21 0.09
H21 -3.33 -3.39 3.53
H22 -0.09 -0.35 -0.22
H23 0.03 0.12 0.08
H24 0.05 0.12 0.08
H25 -0.04 0.02 -0.11
H26 -0.07 0.05 -0.14
H27 -0.06 -0.06 0.07
H28 0.00 0.00 0.03
H29 -0.01 -0.02 0.01

Bond to hydrogen, length, relaxed length, force on H away from its neighbour:
C1–H14 1.09 1.09 -0.01
C1–H15 1.10 1.10 0.00
C1–H16 1.08 1.08 0.02
C4–H17 1.08 1.08 0.01
C5–H18 1.08 1.08 0.01
C7–H19 1.09 1.09 0.03
C7–H20 1.09 1.09 -0.14
C8–H21 0.97 1.10 5.92
C9–H22 1.10 1.10 -0.13
C9–H23 1.09 1.09 0.06
C9–H24 1.09 1.09 0.04
C10–H25 1.09 1.09 0.01
C10–H26 1.09 1.09 0.04
O11–H27 0.96 0.96 -0.03
C12–H28 1.09 1.09 0.03
C13–H29 1.08 1.08 0.02

# O=Cc1ccc(ON=O)o1

Energy above the relaxed shape: 8.79 eV

Positions:
O1 0.89 1.25 -3.04
C2 0.89 1.48 -2.02
C3 0.11 0.47 -1.09
C4 -0.53 -0.71 -1.25
C5 -0.87 -1.17 -0.08
C6 -0.63 -0.11 1.08
O7 -0.60 -0.13 2.21
N8 0.38 -0.63 2.73
O9 0.74 -0.49 4.18
O10 0.15 0.80 0.29
H11 1.35 2.30 -1.53
H12 -0.75 -1.23 -2.17
H13 -1.53 -2.13 0.32

Forces:
O1 0.65 -4.32 -23.64
C2 -2.27 1.65 22.27
C3 1.65 3.11 2.87
C4 0.65 0.50 -3.93
C5 -4.17 -2.44 10.86
C6 0.36 -2.34 -25.30
O7 -5.90 4.09 16.18
N8 10.31 -4.36 8.61
O9 -3.37 0.26 -6.94
O10 -0.68 0.01 0.13
H11 0.65 1.24 1.06
H12 0.24 0.12 -0.35
H13 1.87 2.47 -1.82

Bond to hydrogen, length, relaxed length, force on H away from its neighbour:
C2–H11 1.06 1.10 1.73
C4–H12 1.08 1.07 0.19
C5–H13 1.23 1.08 -3.52

# CC(=O)C[C@H]1C=C[C@@H](CO)C=C1

Energy above the relaxed shape: 0.61 eV

Positions:
C1 2.41 -1.13 0.31
C2 1.92 0.04 -0.50
O3 1.66 -0.06 -1.69
C4 1.73 1.36 0.21
C5 0.23 1.60 0.54
C6 -0.61 1.65 -0.69
C7 -1.63 0.82 -0.93
C8 -2.04 -0.28 0.00
C9 -1.91 -1.74 -0.61
O10 -0.52 -1.99 -0.93
C11 -1.29 -0.24 1.29
C12 -0.28 0.60 1.54
H13 1.71 -1.30 1.13
H14 2.46 -2.02 -0.31
H15 3.38 -0.90 0.73
H16 2.07 2.15 -0.46
H17 2.31 1.39 1.13
H18 0.21 2.59 1.01
H19 -0.35 2.40 -1.43
H20 -2.19 0.92 -1.85
H21 -3.11 -0.19 0.20
H22 -2.45 -1.65 -1.62
H23 -2.26 -2.43 -0.04
H24 -0.11 -1.32 -1.49
H25 -1.59 -0.94 2.06
H26 0.22 0.57 2.50

Forces:
C1 -0.01 0.03 0.01
C2 0.01 -0.04 0.01
O3 -0.01 0.01 -0.01
C4 -0.01 -0.01 -0.01
C5 0.02 -0.02 0.00
C6 0.01 0.00 0.04
C7 -0.04 -0.49 -0.20
C8 -0.34 -1.02 0.52
C9 3.40 7.13 -6.41
O10 -0.61 -0.97 0.82
C11 -0.01 0.13 0.01
C12 -0.02 -0.04 0.00
H13 0.01 -0.01 0.00
H14 -0.01 -0.01 -0.01
H15 0.00 0.00 0.00
H16 0.00 0.00 0.00
H17 0.00 0.00 0.00
H18 0.00 0.01 0.00
H19 -0.03 0.00 0.02
H20 0.01 0.01 0.01
H21 -0.03 0.15 0.08
H22 0.17 -0.59 1.34
H23 -2.00 -4.49 3.69
H24 -0.54 0.17 0.07
H25 0.00 0.02 0.01
H26 0.02 0.00 0.01

Bond to hydrogen, length, relaxed length, force on H away from its neighbour:
C1–H13 1.09 1.09 0.00
C1–H14 1.09 1.09 0.01
C1–H15 1.08 1.08 0.00
C4–H16 1.09 1.09 0.00
C4–H17 1.09 1.09 0.00
C5–H18 1.10 1.10 0.01
C6–H19 1.09 1.09 -0.02
C7–H20 1.08 1.08 -0.01
C8–H21 1.09 1.09 0.06
C9–H22 1.15 1.10 -1.30
C9–H23 0.96 1.09 6.14
O10–H24 0.96 0.96 -0.15
C11–H25 1.08 1.08 -0.01
C12–H26 1.08 1.08 0.02

# N=C(Cc1ccc(Cl)cc1)OCO

Energy above the relaxed shape: 1.30 eV

Positions:
N1 0.20 1.77 0.24
C2 -0.07 1.29 -0.91
C3 -0.28 -0.22 -1.27
C4 -0.11 -1.15 -0.10
C5 -1.31 -1.45 0.69
C6 -1.19 -2.25 1.85
C7 0.11 -2.71 2.07
Cl8 0.25 -3.75 3.59
C9 1.23 -2.48 1.38
C10 1.05 -1.65 0.29
O11 -0.18 1.97 -2.04
C12 -0.05 3.49 -1.78
O13 1.10 3.80 -1.37
H14 0.12 1.02 0.95
H15 -1.30 -0.29 -1.72
H16 0.40 -0.55 -2.02
H17 -2.20 -0.98 0.38
H18 -2.00 -2.49 2.42
H19 2.18 -2.90 1.62
H20 1.98 -1.51 -0.31
H21 -0.81 3.61 -1.02
H22 -0.22 3.95 -2.69
H23 1.17 3.52 -0.42

Forces:
N1 -0.34 -0.15 0.71
C2 0.03 -2.37 -1.15
C3 -0.89 0.63 0.94
C4 -5.28 1.21 0.38
C5 2.73 -0.52 0.41
C6 2.01 1.72 -3.61
C7 -1.16 -2.14 3.86
Cl8 -0.01 0.71 -1.20
C9 -0.35 0.44 -0.53
C10 4.81 -0.95 -0.96
O11 0.24 1.61 0.23
C12 -4.11 -3.03 0.50
O13 5.06 1.08 2.85
H14 0.31 0.70 -0.70
H15 0.68 -0.04 0.44
H16 0.69 0.32 -0.83
H17 -1.09 0.24 -0.15
H18 -1.59 -0.60 1.46
H19 0.29 -0.16 0.22
H20 -0.98 0.28 0.30
H21 -0.39 0.34 -0.31
H22 -0.75 0.52 -1.84
H23 0.06 0.16 -1.01

Bond to hydrogen, length, relaxed length, force on H away from its neighbour:
N1–H14 1.04 1.01 -1.01
C3–H15 1.12 1.09 -0.80
C3–H16 1.06 1.08 0.93
C5–H17 1.05 1.08 1.07
C6–H18 1.02 1.08 2.22
C9–H19 1.07 1.08 0.37
C10–H20 1.12 1.08 -0.94
C12–H21 1.08 1.09 0.09
C12–H22 1.03 1.08 1.97
O13–H23 0.99 0.96 -1.01